**Reaction enthalpies from bond strengths, calculated (gas phase, 298.15 K, bond dissociation enthalpies in kJ/mol, machine-learned potential, ±1.8 kJ/mol)**

CC(=O)C[SiH3] + Br → CBr + O=CC[SiH3]: ΔH 51 kJ/mol
  broken: C-C in CC(=O)C[SiH3] 352, Br-H in Br 365
  formed: C-Br in CBr 294, C-H in O=CC[SiH3] 372

O=C(O)C(=O)CS + S → O=C(O)C(=O)S + CS: ΔH -4 kJ/mol
  broken: C-C in O=C(O)C(=O)CS 337, S-H in S 380
  formed: C-S in O=C(O)C(=O)S 324, C-H in CS 397